Bonds broken and formed, calculated (gas phase, 298.15 K, bond dissociation enthalpies in kJ/mol, ±2 kJ/mol):

CCC1CN(SC)CCO1 + C → CC + CSN1CCOC(C)C1; broken C-C in CCC1CN(SC)CCO1 380, C-H in C 438; formed C-C in CC 377, C-H in CSN1CCOC(C)C1 430; ΔH 818 - 807 = 11 kJ/mol

CCN1CCOC(C(=O)OC)C1 + N → COC(=O)C1CN(N)CCO1 + CC; broken N-C in CCN1CCOC(C(=O)OC)C1 339, N-H in N 449; formed N-N in COC(=O)C1CN(N)CCO1 267, C-H in CC 423; ΔH 788 - 690 = 98 kJ/mol